**Conformers, calculated (gas phase, atoms numbered as in the SMILES, hydrogens last, machine-learned potential, ±0.004 eV)**

CC(=O)N/C(C)=C/CC(=O)O:

{"conformer": "1", "shape": "C1-C2-N4-C5 177°; C2-N4-C5-C6 -177°; C5-C7-C8-C9 -82°; C7-C8-C9-O10 96°; C8-C9-O11-H22 176°", "relative_energy_ev": 0.000}
{"conformer": "2", "shape": "C1-C2-N4-C5 -177°; C2-N4-C5-C6 179°; C5-C7-C8-C9 -74°; C7-C8-C9-O10 25°; C8-C9-O11-H22 -177°", "relative_energy_ev": 0.011}
{"conformer": "3", "shape": "C1-C2-N4-C5 178°; C2-N4-C5-C6 33°; C5-C7-C8-C9 141°; C7-C8-C9-O10 4°; C8-C9-O11-H22 -179°", "relative_energy_ev": 0.023}
{"conformer": "4", "shape": "C1-C2-N4-C5 -177°; C2-N4-C5-C6 176°; C5-C7-C8-C9 93°; C7-C8-C9-O10 100°; C8-C9-O11-H22 178°", "relative_energy_ev": 0.025}
{"conformer": "5", "shape": "C1-C2-N4-C5 -177°; C2-N4-C5-C6 -26°; C5-C7-C8-C9 -87°; C7-C8-C9-O10 107°; C8-C9-O11-H22 177°", "relative_energy_ev": 0.046}

COc1ccc(CC=C=Cc2ccncc2)cc1:

{"conformer": "1", "shape": "C1-O2-C3-C4 -178°; C5-C6-C7-C8 93°; C6-C7-C8-C9 -5°; C9-C10-C11-C12 -175°", "relative_energy_ev": 0.000}
{"conformer": "2", "shape": "C1-O2-C3-C4 1°; C5-C6-C7-C8 99°; C6-C7-C8-C9 109°; C9-C10-C11-C12 178°", "relative_energy_ev": 0.012}
{"conformer": "3", "shape": "C1-O2-C3-C4 -180°; C5-C6-C7-C8 101°; C6-C7-C8-C9 109°; C9-C10-C11-C12 -3°", "relative_energy_ev": 0.013}
{"conformer": "4", "shape": "C1-O2-C3-C4 179°; C5-C6-C7-C8 94°; C6-C7-C8-C9 107°; C9-C10-C11-C12 180°", "relative_energy_ev": 0.014}
{"conformer": "5", "shape": "C1-O2-C3-C4 179°; C5-C6-C7-C8 94°; C6-C7-C8-C9 110°; C9-C10-C11-C12 2°", "relative_energy_ev": 0.015}

CC(=O)OC[C@@H](Br)C=O:

{"conformer": "1", "shape": "C1-C2-O4-C5 -179°; C2-O4-C5-C6 89°; O4-C5-C6-Br7 174°; C5-C6-C8-O9 117°", "relative_energy_ev": 0.000}
{"conformer": "2", "shape": "C1-C2-O4-C5 180°; C2-O4-C5-C6 73°; O4-C5-C6-Br7 58°; C5-C6-C8-O9 1°", "relative_energy_ev": 0.006}
{"conformer": "3", "shape": "C1-C2-O4-C5 179°; C2-O4-C5-C6 -80°; O4-C5-C6-Br7 -175°; C5-C6-C8-O9 120°", "relative_energy_ev": 0.011}
{"conformer": "4", "shape": "C1-C2-O4-C5 -178°; C2-O4-C5-C6 175°; O4-C5-C6-Br7 171°; C5-C6-C8-O9 -8°", "relative_energy_ev": 0.048}
{"conformer": "5", "shape": "C1-C2-O4-C5 179°; C2-O4-C5-C6 -175°; O4-C5-C6-Br7 67°; C5-C6-C8-O9 2°", "relative_energy_ev": 0.055}

N#CCc1cccnc1[N+](=O)[O-]:

{"conformer": "1", "shape": "C2-C3-C4-C5 14°; N8-C9-N10-O11 140°", "relative_energy_ev": 0.000}
{"conformer": "2", "shape": "C2-C3-C4-C5 118°; N8-C9-N10-O11 139°", "relative_energy_ev": 0.088}